## Calculated reaction thermochemistry (gas phase, 298.15 K, machine-learned potential, ±3 kJ/mol)

| reaction | type | reaction enthalpy (kJ/mol) | ΔG (kJ/mol) |
| --- | --- | --- | --- |
| C[Si](C)(C)n1ccnn1 + chlorine (ClCl) = C[Si](C)(C)n1cc(Cl)nn1 + hydrogen chloride (Cl) | chlorination of the aromatic ring | -113 | -110 |